Bonds broken and formed (calculated, isolated molecules, 298.15 K, bond dissociation enthalpies in kcal/mol, machine-learned potential, ±0.5 kcal/mol)

C#CC1CCCC1NC(C)=O + Br → CBr + C#CC1CCCC1NC=O
Broken: C-C in C#CC1CCCC1NC(C)=O 88.5, Br-H in Br 87.2
Formed: C-Br in CBr 70.2, C-H in C#CC1CCCC1NC=O 94.3
ΔH = 175.7 - 164.5 = 11.2 kcal/mol

ClC1CCCCC1 + ClCl → Cl + ClC1CCCC(Cl)C1
Broken: H-C in ClC1CCCCC1 99.1, Cl-Cl in ClCl 57.8
Formed: H-Cl in Cl 103.0, C-Cl in ClC1CCCC(Cl)C1 85.2
ΔH = 156.9 - 188.2 = -31.3 kcal/mol